Calculated bond strengths (gas phase, 298.15 K, ±0.4 kcal/mol)

2-ethylthiophene, CCc1cccs1

bond: radicals formed | bond dissociation enthalpy (kcal/mol)
C-H: CCc1cc[c]s1 + hydrogen atom, [H] | 117.5
C-H: CCc1[c]ccs1 + hydrogen atom, [H] | 115.3
C-H: CCc1c[c]cs1 + hydrogen atom, [H] | 115.2
C-C: ethyl radical, [CH2]C + [c]1cccs1 | 107.3
C-H: [CH2]Cc1cccs1 + hydrogen atom, [H] | 101.7
C-H: C[CH]c1cccs1 + hydrogen atom, [H] | 84.3
C-C: methyl radical, [CH3] + [CH2]c1cccs1 | 74.9

C#CCNCC(C)=O

C-H: [C]#CCNCC(C)=O + hydrogen atom, [H] | 132.4
C-C: [C]#C + [CH2]NCC(C)=O | 116.3
N-H: C#CC[N]CC(C)=O + hydrogen atom, [H] | 97.6
C-H: C#CCNCC([CH2])=O + hydrogen atom, [H] | 97.1
C-C: C#CCNC[C]=O + methyl radical, [CH3] | 85.2
C-H: C#C[CH]NCC(C)=O + hydrogen atom, [H] | 80.4
C-N: C#CC[NH] + [CH2]C(C)=O | 78.9
C-H: C#CCN[CH]C(C)=O + hydrogen atom, [H] | 77.7
C-C: C#CCN[CH2] + acetyl radical, C[C]=O | 77.5
C-N: C#C[CH2] + CC(=O)C[NH] | 70.9

CC1(C=NO)CCC1S

C-H: CC1([C]=NO)CCC1S + hydrogen atom, [H] | 104.0
C-H: CC1(C=NO)[CH]CC1S + hydrogen atom, [H] | 102.6
C-H: [CH2]C1(C=NO)CCC1S + hydrogen atom, [H] | 101.1
C-H: CC1(C=NO)C[CH]C1S + hydrogen atom, [H] | 100.2
C-C: C[C]1CCC1S + [CH]=NO | 96.1
C-H: CC1(C=NO)CC[C]1S + hydrogen atom, [H] | 94.9
S-H: CC1(C=NO)CCC1[S] + hydrogen atom, [H] | 87.2
O-H: CC1(C=N[O])CCC1S + hydrogen atom, [H] | 85.1
C-S: CC1(C=NO)[CH]CC1 + sulfanyl radical, [SH] | 77.8
C-C: methyl radical, [CH3] + ON=C[C]1CCC1S | 76.4
N-O: CC1(C=[N])CCC1S + hydroxyl radical, [OH] | 61.3

C=COCCF

C-H: [CH]=COCCF + hydrogen atom, [H] | 113.1
C-F: [CH2]COC=C + fluorine atom, [F] | 111.8
C-H: C=[C]OCCF + hydrogen atom, [H] | 109.4
C-O: vinyl radical, [CH]=C + [O]CCF | 100.9
C-H: C=COC[CH]F + hydrogen atom, [H] | 99.8
C-H: C=CO[CH]CF + hydrogen atom, [H] | 95.9
C-C: [CH2]OC=C + [CH2]F | 89.3
C-O: C=C[O] + [CH2]CF | 65.1